Geometry, computed (isolated molecules, Å, at the energy minimum):

39
C14H15N7O2S
H -0.4855 -2.0796 5.2995
O -1.8986 2.6677 -0.1171
C -0.9741 -2.4326 4.4030
C 0.3847 1.3296 -0.7775
H -0.0902 2.3156 -2.7356
C 0.8454 2.0731 0.4932
C -0.4555 0.1130 -0.4641
C -1.4358 -2.2862 2.2222
C -1.3428 -1.6907 0.9219
N -2.3671 -4.0535 3.5600
H 3.1006 1.5504 -2.7562
C -2.7420 -3.3440 0.1699
C 2.1616 1.4807 1.0224
H 2.2331 3.7581 -1.9530
H -3.2631 -3.7501 -0.6867
O 2.6700 3.0059 -1.5454
C -0.4207 2.2090 -1.7109
N 2.2375 1.9169 -2.3665
N -0.7853 -1.7714 3.2883
H 0.9950 3.1206 0.2533
H 0.0629 2.0202 1.2446
C 1.3842 -0.2750 -3.7752
N -1.7381 -3.5516 4.5770
N -2.9015 -3.9732 1.3085
H 2.0189 0.9382 1.9552
H -2.7127 3.1750 -0.0836
H 1.2635 -1.2618 -1.9306
H 1.5312 0.6434 -4.3239
C 1.4255 -0.3226 -2.4434
H 2.8987 2.2629 1.1793
H -1.0297 -0.2999 -1.2856
H 0.0119 -0.1453 1.5891
C 1.6819 0.8539 -1.5353
N -1.9981 -2.2357 -0.0834
S 2.7963 0.2973 -0.1993
N -1.4956 2.8444 -1.4482
C -0.5262 -0.4985 0.7225
C -2.2317 -3.4299 2.3530
H 1.1915 -1.1744 -4.3415

Structure: C=C[C@]1(NO)SCC[C@]1(/C=N\O)/C=C/c1ncnc2nncnc12